Computed positions (Å), relaxed positions (Å), forces (eV/Å, ±0.009) and work on the way back, half of force times distance (eV), a distorted molecule. Atoms in the order of the SMILES, hydrogens last

CC(=O)N[C@H](CC=O)N=O

{"atoms": ["C", "C", "O", "N", "C", "C", "C", "O", "N", "O", "H", "H", "H", "H", "H", "H", "H", "H"],
 "positions": [[0.75, -0.93, -2.63], [1.04, -0.03, -1.36], [2.04, 0.63, -1.4], [0.21, -0.13, -0.3], [0.25, 0.66, 0.69], [-0.19, 0.16, 2.0], [-1.54, -0.54, 2.06], [-2.16, -0.63, 1.12], [-0.67, 1.99, 0.56], [-1.05, 2.03, -0.56], [1.59, -1.61, -2.86], [0.64, -0.2, -3.47], [-0.17, -1.5, -2.51], [-0.68, -0.54, -0.59], [1.23, 1.14, 0.76], [0.57, -0.66, 2.37], [-0.11, 0.91, 2.81], [-1.86, -0.95, 3.09]],
 "relaxed_positions": [[0.77, -0.87, -2.62], [1.07, -0.04, -1.4], [2.04, 0.69, -1.33], [0.19, -0.19, -0.35], [0.23, 0.72, 0.73], [-0.16, 0.13, 2.07], [-1.51, -0.52, 2.09], [-2.22, -0.65, 1.11], [-0.63, 1.96, 0.53], [-1.07, 2.07, -0.58], [1.63, -1.5, -2.82], [0.64, -0.2, -3.46], [-0.11, -1.49, -2.5], [-0.7, -0.62, -0.54], [1.24, 1.14, 0.78], [0.58, -0.62, 2.38], [-0.15, 0.91, 2.84], [-1.85, -0.91, 3.07]],
 "forces": [[-0.31, 1.09, 0.65], [1.05, -1.56, -2.97], [0.59, 0.9, 0.74], [-1.88, -4.7, -5.74], [0.08, 5.64, 5.61], [1.72, -2.38, 3.3], [4.73, 1.11, 7.02], [-5.27, -1.14, -6.72], [0.78, -1.08, -0.43], [-0.83, 0.83, -0.82], [-0.38, 0.53, 0.4], [0.06, -0.68, 0.61], [0.02, -0.06, -0.16], [0.42, 0.17, 0.69], [0.24, -0.1, 0.11], [-1.22, 1.22, -0.59], [-0.23, -0.22, -0.61], [0.42, 0.44, -1.09]],
 "work": [[0.03], [0.08], [0.05], [0.3], [0.28], [0.18], [0.19], [0.2], [0.04], [0.03], [0.03], [0.0], [0.0], [0.01], [0.0], [0.02], [0.0], [0.02]]}

Sum of the work: 1.46 eV. Energy above the relaxed shape: 1.38 eV